# Isomers of C7H10O2S, computed (gas phase, 298.15 K, machine-learned potential, ±1.9 kJ/mol)

{"isomer": "CC#CCC(=O)SCCO", "relative_enthalpy_kj_per_mol": 0}
{"isomer": "C#CCC(=O)SCCCO", "relative_enthalpy_kj_per_mol": 21}
{"isomer": "C#CCC(=O)SCCOC", "relative_enthalpy_kj_per_mol": 64}